# Bond dissociation enthalpies (computed, isolated molecules, 298.15 K, machine-learned potential, ±2 kJ/mol)

## C#CCC(F)OC(C)=O

bond: radicals formed | bond dissociation enthalpy (kJ/mol)
C-C: C#C[CH2] + CC(=O)O[CH]F | 349
C-H: C#C[CH]C(F)OC(C)=O + [H] (hydrogen atom) | 383
C-C: C#CCC(F)O[C]=O + [CH3] (methyl radical) | 397
C-O: C#CC[CH]F + CC([O])=O | 399
C-O: C#CCC([O])F + C[C]=O (acetyl radical) | 405
C-H: C#CCC(F)OC([CH2])=O + [H] (hydrogen atom) | 413
C-H: C#CC[C](F)OC(C)=O + [H] (hydrogen atom) | 431
C-F: C#CC[CH]OC(C)=O + [F] (fluorine atom) | 492
C-C: [C]#C + [CH2]C(F)OC(C)=O | 529
C-H: [C]#CCC(F)OC(C)=O + [H] (hydrogen atom) | 559

## FC(F)(F)c1ccccc1C1CC1

C-H: FC(F)(F)c1ccccc1[C]1CC1 + [H] (hydrogen atom) | 403
C-H: FC(F)(F)c1ccccc1C1[CH]C1 + [H] (hydrogen atom) | 452
C-C: F[C](F)F + [c]1ccccc1C1CC1 | 453
C-H: FC(F)(F)c1ccc[c]c1C1CC1 + [H] (hydrogen atom) | 468
C-C: FC(F)(F)c1[c]cccc1 + [CH]1CC1 | 470
C-H: FC(F)(F)c1cc[c]cc1C1CC1 + [H] (hydrogen atom) | 472
C-H: FC(F)(F)c1c[c]ccc1C1CC1 + [H] (hydrogen atom) | 475
C-H: FC(F)(F)c1[c]cccc1C1CC1 + [H] (hydrogen atom) | 475
C-F: [F] (fluorine atom) + F[C](F)c1ccccc1C1CC1 | 502

## CC(=O)NC(=S)N[Si](C)(C)C

C-N: C[C]=O (acetyl radical) + C[Si](C)(C)NC([NH])=S | 376
C-C: [CH3] (methyl radical) + C[Si](C)(C)NC(=S)N[C]=O | 379
N-H: CC(=O)[N]C(=S)N[Si](C)(C)C + [H] (hydrogen atom) | 389
C-Si: CC(=O)NC(=S)N[Si](C)C + [CH3] (methyl radical) | 392
C-H: [CH2]C(=O)NC(=S)N[Si](C)(C)C + [H] (hydrogen atom) | 410
C-N: CC([NH])=O + C[Si](C)(C)N[C]=S | 422
N-H: CC(=O)NC(=S)[N][Si](C)(C)C + [H] (hydrogen atom) | 425
C-H: [CH2][Si](C)(C)NC(=S)NC(C)=O + [H] (hydrogen atom) | 426
N-Si: CC(=O)NC([NH])=S + C[Si](C)C | 441
C-N: CC(=O)N[C]=S + C[Si](C)(C)[NH] | 444

## CSC(N)C1CN1

C-S: C[S] + N[CH]C1CN1 | 273
C-S: [CH3] (methyl radical) + NC([S])C1CN1 | 309
C-N: CS[CH]C1CN1 + [NH2] (amino radical) | 338
C-H: CS[C](N)C1CN1 + [H] (hydrogen atom) | 363
C-C: CS[CH]N + [CH]1CN1 | 370
C-H: [CH2]SC(N)C1CN1 + [H] (hydrogen atom) | 391
N-H: CSC(N)C1C[N]1 + [H] (hydrogen atom) | 399
N-H: CSC([NH])C1CN1 + [H] (hydrogen atom) | 418
C-H: CSC(N)[C]1CN1 + [H] (hydrogen atom) | 438
C-H: CSC(N)C1[CH]N1 + [H] (hydrogen atom) | 442